Enthalpies of homolysis (computed, isolated molecules, 298.15 K, ±0.5 kcal/mol):

**C=CCC1C2CCCC12**

bond: radicals formed; enthalpy of homolysis (kcal/mol)
- C-C: allyl radical ([CH2]C=C) + [CH]1C2CCCC12; 82.4
- C-H: C=C[CH]C1C2CCCC12 + hydrogen atom ([H]); 85.7
- C-H: C=CCC1C2[CH]CCC21 + hydrogen atom ([H]); 96.5
- C-C: vinyl radical ([CH]=C) + [CH2]C1C2CCCC12; 97.3
- C-H: C=CCC1C2C[CH]CC21 + hydrogen atom ([H]); 97.3
- C-H: C=CC[C]1C2CCCC12 + hydrogen atom ([H]); 105.2
- C-H: C=[C]CC1C2CCCC12 + hydrogen atom ([H]); 107.6
- C-H: C=CCC1[C]2CCCC21 + hydrogen atom ([H]); 109.2
- C-H: [CH]=CCC1C2CCCC12 + hydrogen atom ([H]); 111.1

**CC(C)C1C2CCCC21**

- C-C: methyl radical ([CH3]) + C[CH]C1C2CCCC12; 86.8
- C-C: isopropyl radical (C[CH]C) + [CH]1C2CCCC12; 95.8
- C-H: C[C](C)C1C2CCCC21 + hydrogen atom ([H]); 95.9
- C-H: CC(C)C1C2[CH]CCC21 + hydrogen atom ([H]); 96.5
- C-H: CC(C)C1C2C[CH]CC21 + hydrogen atom ([H]); 97.4
- C-H: [CH2]C(C)C1C2CCCC21 + hydrogen atom ([H]); 101.8
- C-H: CC(C)[C]1C2CCCC12 + hydrogen atom ([H]); 104.9
- C-H: CC(C)C1[C]2CCCC21 + hydrogen atom ([H]); 109.1

**CC1C2CCCC12**

- C-H: CC1C2[CH]CCC12 + hydrogen atom ([H]); 96.4
- C-C: methyl radical ([CH3]) + [CH]1C2CCCC12; 97.0
- C-H: CC1C2C[CH]CC12 + hydrogen atom ([H]); 97.3
- C-H: [CH2]C1C2CCCC12 + hydrogen atom ([H]); 98.2
- C-H: C[C]1C2CCCC12 + hydrogen atom ([H]); 104.4
- C-H: CC1[C]2CCCC21 + hydrogen atom ([H]); 109.2

**CCC1C2CCCC12**

- C-C: methyl radical ([CH3]) + [CH2]C1C2CCCC12; 86.4
- C-C: ethyl radical ([CH2]C) + [CH]1C2CCCC12; 96.3
- C-H: CCC1C2[CH]CCC21 + hydrogen atom ([H]); 96.5
- C-H: C[CH]C1C2CCCC12 + hydrogen atom ([H]); 96.7
- C-H: CCC1C2C[CH]CC12 + hydrogen atom ([H]); 97.4
- C-H: [CH2]CC1C2CCCC12 + hydrogen atom ([H]); 101.4
- C-H: CC[C]1C2CCCC12 + hydrogen atom ([H]); 104.7
- C-H: CCC1[C]2CCCC21 + hydrogen atom ([H]); 109.2

**CS(=O)C1C2CCCC21**

- C-S: methyl radical ([CH3]) + O=[S]C1C2CCCC21; 53.6
- C-S: C[S]=O + [CH]1C2CCCC12; 62.7
- C-H: CS(=O)C1C2[CH]CCC21 + hydrogen atom ([H]); 96.6
- C-H: CS(=O)C1C2C[CH]CC21 + hydrogen atom ([H]); 97.5
- C-H: [CH2]S(=O)C1C2CCCC21 + hydrogen atom ([H]); 102.2
- C-H: CS(=O)[C]1C2CCCC12 + hydrogen atom ([H]); 104.4
- C-H: CS(=O)C1[C]2CCCC21 + hydrogen atom ([H]); 110.1